Distorted molecules, calculated positions (Å) and forces (eV/Å, ±0.009). Atoms in the order of the SMILES, hydrogens last

COC(=O)/C=C/[C@@H](C=O)Oc1ccccc1

Energy above the relaxed shape: 2.47 eV

28
positions, forces
C -3.59 -1.88 2.48 -2.45 1.84 -3.08
O -2.80 -1.06 1.63 1.91 1.70 -0.61
C -2.13 -1.62 0.58 -3.48 -2.80 2.69
O -2.33 -2.77 0.34 0.07 -1.89 -0.54
C -1.31 -0.82 -0.16 2.84 6.36 -0.39
C -0.63 -1.13 -1.26 -2.22 -2.79 1.28
C 0.21 -0.27 -2.05 4.08 -1.40 -0.68
C -0.25 -0.14 -3.42 -2.16 -5.91 -5.28
O -0.35 -1.17 -4.25 0.93 4.91 4.07
O 0.42 1.01 -1.63 0.39 2.29 2.54
C 1.25 1.25 -0.49 1.97 0.56 -0.47
C 2.02 0.23 0.17 -1.29 1.07 -0.83
C 2.95 0.60 1.19 -3.60 -0.06 -3.39
C 3.06 1.90 1.48 3.14 1.88 2.40
C 2.48 2.93 0.78 -2.37 -2.05 -2.03
C 1.55 2.65 -0.26 0.11 -3.16 1.21
H -4.44 -2.21 1.83 0.58 -0.36 0.95
H -3.95 -1.18 3.18 -0.33 0.35 0.79
H -3.06 -2.63 2.90 1.51 -2.37 1.07
H -1.18 0.24 0.24 -0.24 -1.26 -0.49
H -0.88 -2.18 -1.52 0.82 0.54 -0.74
H 1.27 -0.74 -2.18 -1.50 0.10 0.35
H -0.75 0.76 -3.69 -0.03 1.08 -0.35
H 1.81 -0.79 -0.13 0.33 0.10 0.42
H 3.42 -0.15 1.67 1.70 -2.14 1.63
H 3.85 2.12 2.28 -1.40 0.06 -1.10
H 2.58 3.90 1.05 0.69 2.61 0.76
H 0.96 3.34 -0.81 0.02 0.76 -0.18

O=C1C[C@@H](C2CC2)CN1[N+](=O)[O-]

Energy above the relaxed shape: 0.28 eV

22
positions, forces
O -3.32 0.28 0.98 1.08 -0.17 -0.79
C -2.22 0.16 0.48 -1.42 0.29 1.74
C -0.91 0.18 1.26 0.41 1.85 -1.76
C 0.19 0.30 0.18 -1.61 0.12 -0.45
C 1.48 -0.26 0.55 1.70 -0.72 0.19
C 2.71 0.22 -0.21 0.81 -1.68 0.10
C 2.52 0.58 1.22 -0.82 1.21 -0.76
C -0.46 -0.39 -1.04 -0.78 -0.09 0.31
N -1.89 -0.05 -0.85 1.42 -0.05 -0.42
N -2.80 -0.53 -1.79 -0.51 0.68 0.96
O -3.94 -0.21 -1.63 -0.72 0.10 -0.07
O -2.34 -1.20 -2.67 0.65 -0.74 -0.98
H -0.81 -0.72 1.77 0.06 -1.64 1.04
H -0.86 1.02 1.96 -0.27 -0.11 0.12
H 0.29 1.35 -0.10 0.15 0.12 0.16
H 1.51 -1.30 0.90 -0.26 0.35 -0.48
H 2.59 0.94 -1.01 -0.16 0.23 0.14
H 3.50 -0.53 -0.41 -0.65 0.57 0.02
H 2.24 1.60 1.39 -0.06 0.30 0.22
H 3.15 0.18 1.96 0.60 -0.55 0.61
H -0.38 -1.48 -0.96 0.31 0.06 -0.22
H -0.13 -0.04 -2.02 0.06 -0.15 0.32

C#C[C@@H](C=C)OC(C)=N

Energy above the relaxed shape: 0.17 eV

18
positions, forces
C 1.29 -2.33 1.88 0.68 -1.17 1.43
C 0.78 -1.66 1.03 -0.59 1.15 -1.31
C 0.19 -0.82 -0.04 0.02 -1.16 0.47
C -1.33 -1.05 -0.18 2.42 0.70 -0.45
C -2.02 -1.94 0.48 -1.63 -0.84 0.76
O 0.47 0.55 0.31 -0.38 -0.20 0.01
C 0.48 1.41 -0.72 0.56 -0.33 -0.73
C 0.81 2.78 -0.26 -0.28 0.04 0.89
N 0.34 1.00 -1.92 -0.25 0.24 0.09
H 1.71 -2.96 2.67 -0.35 0.59 -0.74
H 0.69 -1.04 -1.01 -0.44 0.21 0.69
H -1.71 -0.47 -0.97 -0.72 0.60 -0.69
H -1.60 -2.54 1.26 0.16 -0.11 0.08
H -3.10 -2.06 0.30 0.62 0.05 0.02
H 1.76 2.73 0.29 -0.42 0.24 -0.22
H 0.01 3.09 0.45 0.55 0.03 -0.33
H 0.87 3.48 -1.08 0.05 0.02 0.01
H 0.42 1.77 -2.56 -0.01 -0.05 0.04

CC[C@@H]1C[C@H]1/C=C\C(F)F

Energy above the relaxed shape: 0.30 eV

22
positions, forces
C 2.07 1.25 0.10 0.42 0.63 -1.27
C 0.80 1.77 -0.56 0.55 -0.95 0.15
C -0.24 0.72 -0.72 -0.42 -1.25 -0.34
C -1.68 1.09 -0.82 0.86 0.54 1.61
C -1.16 0.35 0.41 0.62 1.45 0.61
C -1.62 -1.01 0.72 0.07 -2.22 -0.21
C -0.91 -2.18 0.66 -2.37 1.52 0.34
C 0.50 -2.27 0.37 2.23 1.89 -0.20
F 1.12 -3.10 1.23 0.09 -0.77 0.41
F 0.75 -2.72 -0.88 -0.16 -0.45 -0.41
H 1.94 0.87 1.08 -0.39 -0.28 0.89
H 2.51 0.47 -0.50 0.15 -0.25 -0.13
H 2.81 2.05 0.16 0.00 -0.04 0.07
H 0.99 2.22 -1.52 0.35 0.15 -0.45
H 0.40 2.53 0.05 -0.69 1.31 0.93
H 0.07 -0.13 -1.34 -0.10 0.29 0.08
H -1.94 2.12 -0.66 -0.06 -0.01 -0.16
H -2.32 0.53 -1.43 -0.80 -0.68 -1.01
H -1.04 0.98 1.33 -0.22 -0.41 -0.83
H -2.69 -1.11 0.97 0.65 0.09 -0.07
H -1.42 -3.11 0.86 0.15 0.11 -0.01
H 1.08 -1.30 0.45 -0.90 -0.68 -0.01